Isomers of C60 with a closed shell (machine-learned potential, ±0.17 eV), computed:

cage: C60 no. 947, C60 no. 1031, C60 no. 290, C60 no. 802
pairs of pentagons that share an edge: 9, 7, 10, 8
roundness (shortest over longest axis): 0.70, 0.75, 0.57, 0.71
energy above the lowest C60 cage with a closed shell (eV): 8.96, 6.90, 10.14, 7.78

Isomers of C60 with a closed shell (machine-learned potential, ±17 kJ/mol):

| cage | pairs of pentagons that share an edge | roundness (shortest over longest axis) | energy above the lowest C60 cage with a closed shell (kJ/mol) |
| --- | --- | --- | --- |
| C60 no. 1512 | 6 | 0.75 | 568 |
| C60 no. 1639 | 5 | 0.80 | 489 |
| C60 no. 349 | 10 | 0.60 | 1068 |
| C60 no. 1807 | 4 | 0.89 | 326 |
| C60 no. 304 | 10 | 0.58 | 1018 |
| C60 no. 1146 | 8 | 0.69 | 733 |
| C60 no. 636 | 8 | 0.68 | 748 |
| C60 no. 1368 | 7 | 0.76 | 715 |
| C60 no. 219 | 9 | 0.58 | 931 |
| C60 no. 590 | 10 | 0.69 | 869 |
| C60 no. 1568 | 6 | 0.78 | 572 |
| C60 no. 452 | 10 | 0.59 | 1044 |
| C60 no. 325 | 9 | 0.60 | 913 |
| C60 no. 497 | 11 | 0.64 | 988 |
| C60 no. 786 | 7 | 0.73 | 686 |
| C60 no. 1504 | 6 | 0.72 | 614 |
| C60 no. 491 | 8 | 0.65 | 720 |
| C60 no. 112 | 9 | 0.64 | 870 |
| C60 no. 343 | 8 | 0.63 | 838 |
| C60 no. 1324 | 8 | 0.79 | 763 |